# Tautomers (calculated, isolated molecules, 298.15 K, from a machine-learned potential, ±1.5 kJ/mol)

| tautomer A | tautomer B | ΔH (A to B) (kJ/mol) | ΔG (A to B) (kJ/mol) |
| --- | --- | --- | --- |
| O=C1CCC(CF)N1 | OC1=CCC(CF)N1 | 108.3 | 109.1 |
| O=C1CCC(CF)N1 | OC1=NC(CF)CC1 | 45.7 | 47.1 |
| COCSC(=O)CN | COCSC(O)C=N | 55.1 | 58.8 |
| COCSC(=O)CN | COCSC(O)=CN | 50.2 | 53.4 |
| O=C1CCC(Br)O1 | OC1=CCC(Br)O1 | 99.2 | 97.9 |